Calculated positions (Å), molecules relaxed and distorted. Atoms in the order of the SMILES, hydrogens last

CC(=O)O[C@H](CC=O)OC(F)(F)F

142.9 kcal/mol higher:
atom x y z
C1 0.013 1.695 -2.299
C2 -0.474 0.584 -1.346
O3 -1.365 -0.102 -1.537
O4 0.239 0.374 -0.346
C5 -0.068 -0.529 0.638
C6 0.350 0.021 1.981
C7 -0.596 1.381 2.341
O8 -1.616 1.739 1.500
O9 0.913 -1.529 0.521
C10 0.613 -2.364 -0.420
F11 -0.357 -2.986 -0.162
F12 1.605 -3.550 -0.235
F13 0.763 -1.805 -1.498
H14 0.209 2.670 -1.730
H15 -0.634 1.882 -3.155
H16 0.876 1.424 -2.685
H17 -0.914 -0.696 0.384
H18 1.171 0.550 2.085
H19 0.139 -0.640 2.826
H20 -0.331 1.867 3.195

Relaxed:
atom x y z
C1 -0.040 1.713 -2.319
C2 -0.503 0.631 -1.398
O3 -1.477 -0.052 -1.532
O4 0.366 0.510 -0.346
C5 0.032 -0.436 0.641
C6 0.282 0.187 1.989
C7 -0.652 1.330 2.279
O8 -1.566 1.654 1.563
O9 0.919 -1.546 0.564
C10 0.652 -2.493 -0.357
F11 -0.584 -2.975 -0.246
F12 1.508 -3.482 -0.171
F13 0.795 -2.050 -1.606
H14 0.055 2.645 -1.765
H15 -0.752 1.825 -3.128
H16 0.940 1.455 -2.712
H17 -0.995 -0.759 0.501
H18 1.314 0.542 2.045
H19 0.163 -0.563 2.772
H20 -0.455 1.869 3.221

CC#C/C=C/P

3.9 kcal/mol higher:
atom x y z
C1 -1.959 -2.506 -0.087
C2 -1.238 -1.292 0.017
C3 -0.562 -0.282 0.091
C4 0.199 0.960 0.228
C5 1.396 1.166 -0.392
P6 2.270 2.769 -0.409
H7 -2.371 -2.788 0.885
H8 -1.312 -3.322 -0.491
H9 -2.816 -2.354 -0.766
H10 -0.268 1.702 0.829
H11 1.767 0.425 -1.019
H12 1.598 3.305 0.706
H13 3.390 2.302 0.346

Relaxed:
atom x y z
C1 -1.976 -2.517 -0.091
C2 -1.203 -1.285 0.017
C3 -0.558 -0.266 0.097
C4 0.180 0.947 0.218
C5 1.360 1.161 -0.387
P6 2.250 2.740 -0.393
H7 -2.362 -2.815 0.882
H8 -1.360 -3.327 -0.476
H9 -2.821 -2.383 -0.764
H10 -0.257 1.723 0.836
H11 1.776 0.376 -1.008
H12 1.593 3.315 0.716
H13 3.378 2.329 0.352

CC(=O)CC[C@H](S)CN

Relaxed:
atom x y z
C1 1.186 3.259 0.075
C2 0.354 2.064 -0.313
O3 -0.858 2.095 -0.286
C4 1.116 0.829 -0.742
C5 0.232 -0.384 -0.963
C6 -0.400 -0.946 0.307
S7 0.840 -1.535 1.505
C8 -1.419 -2.040 -0.025
N9 -2.184 -2.572 1.087
H10 1.773 3.018 0.962
H11 0.544 4.109 0.279
H12 1.891 3.503 -0.719
H13 1.647 1.089 -1.663
H14 1.889 0.624 0.001
H15 -0.576 -0.112 -1.644
H16 0.813 -1.173 -1.447
H17 -0.912 -0.143 0.841
H18 1.388 -2.456 0.700
H19 -0.896 -2.867 -0.513
H20 -2.120 -1.632 -0.756
H21 -2.756 -1.844 1.495
H22 -1.552 -2.885 1.814

232.9 kcal/mol higher:
atom x y z
C1 1.011 3.388 0.151
C2 0.500 2.245 -0.258
O3 -0.660 2.001 -0.322
C4 0.885 0.741 -0.685
C5 0.138 -0.380 -1.022
C6 -0.396 -0.772 0.248
S7 0.983 -1.612 1.475
C8 -1.319 -1.817 -0.061
N9 -2.289 -2.618 1.127
H10 1.746 2.873 0.843
H11 0.476 4.242 0.255
H12 1.831 3.640 -0.804
H13 1.716 1.012 -1.749
H14 1.870 0.606 -0.020
H15 -0.694 -0.146 -1.451
H16 0.864 -1.232 -1.490
H17 -1.021 -0.131 0.812
H18 1.322 -2.444 0.730
H19 -0.952 -3.042 -0.540
H20 -2.160 -1.849 -0.850
H21 -2.782 -1.721 1.488
H22 -1.503 -2.960 1.903

CC(=O)C[C@H](C=O)/C=C\N

109.0 kcal/mol higher:
atom x y z
C1 0.747 2.874 0.007
C2 0.775 1.433 0.077
O3 1.257 0.907 1.024
C4 0.209 0.684 -1.092
C5 0.202 -0.894 -0.627
C6 -0.116 -1.689 -1.987
O7 0.024 -1.110 -3.141
C8 -1.082 -1.116 0.264
C9 -1.103 -1.376 1.400
N10 0.080 -1.632 2.235
H11 1.244 3.383 0.811
H12 0.982 3.262 -0.989
H13 -0.428 3.209 0.034
H14 -0.706 1.020 -1.212
H15 0.887 0.625 -1.843
H16 0.976 -1.182 -0.162
H17 -0.231 -2.735 -1.783
H18 -2.036 -1.178 -0.254
H19 -1.901 -1.597 2.124
H20 0.988 -0.836 1.813
H21 0.071 -1.429 3.245

Relaxed:
atom x y z
C1 0.653 2.897 -0.041
C2 0.785 1.404 0.086
O3 1.350 0.896 1.035
C4 0.204 0.585 -1.040
C5 0.022 -0.882 -0.688
C6 -0.129 -1.730 -1.929
O7 -0.094 -1.309 -3.060
C8 -1.150 -1.151 0.217
C9 -1.058 -1.438 1.525
N10 0.111 -1.530 2.259
H11 1.234 3.395 0.728
H12 0.971 3.222 -1.031
H13 -0.399 3.167 0.061
H14 -0.740 1.029 -1.360
H15 0.878 0.691 -1.896
H16 0.931 -1.245 -0.194
H17 -0.294 -2.804 -1.730
H18 -2.138 -1.130 -0.224
H19 -1.962 -1.667 2.074
H20 0.846 -0.908 1.952
H21 -0.022 -1.489 3.254

C=CC[C@H](C=C)C[C@H](C=C)[C@H]1CO1

6.2 kcal/mol higher:
atom x y z
C1 -3.433 -1.283 1.216
C2 -2.965 -0.572 0.191
C3 -2.051 -1.101 -0.869
C4 -0.715 -0.346 -0.946
C5 0.061 -0.811 -2.142
C6 0.528 -0.015 -3.104
C7 0.094 -0.560 0.338
C8 1.340 0.313 0.438
C9 2.296 0.023 1.614
C10 1.942 -0.881 2.591
C11 0.980 1.776 0.534
C12 1.879 2.819 0.046
O13 0.700 2.472 -0.686
H14 -4.096 -0.848 1.950
H15 -3.167 -2.325 1.341
H16 -3.251 0.471 0.098
H17 -1.860 -2.164 -0.692
H18 -2.544 -1.021 -1.841
H19 -0.925 0.720 -1.065
H20 0.245 -1.881 -2.198
H21 0.376 1.055 -3.060
H22 1.079 -0.414 -3.942
H23 0.385 -1.613 0.391
H24 -0.549 -0.370 1.203
H25 1.930 0.198 -0.477
H26 3.159 0.526 1.651
H27 2.640 -1.038 3.400
H28 1.024 -1.448 2.612
H29 0.304 2.032 1.345
H30 2.808 2.527 -0.431
H31 1.864 3.802 0.498

Relaxed:
atom x y z
C1 -3.433 -1.283 1.216
C2 -2.965 -0.572 0.191
C3 -2.051 -1.101 -0.869
C4 -0.715 -0.346 -0.946
C5 0.061 -0.811 -2.142
C6 0.528 -0.015 -3.104
C7 0.094 -0.560 0.338
C8 1.340 0.313 0.438
C9 2.222 -0.021 1.612
C10 1.942 -0.881 2.591
C11 0.980 1.776 0.534
C12 1.879 2.819 0.046
O13 0.700 2.472 -0.686
H14 -4.096 -0.848 1.950
H15 -3.167 -2.325 1.341
H16 -3.251 0.471 0.098
H17 -1.860 -2.164 -0.692
H18 -2.544 -1.021 -1.841
H19 -0.925 0.720 -1.065
H20 0.245 -1.881 -2.198
H21 0.376 1.055 -3.060
H22 1.079 -0.414 -3.942
H23 0.385 -1.613 0.391
H24 -0.549 -0.370 1.203
H25 1.930 0.198 -0.477
H26 3.159 0.526 1.651
H27 2.640 -1.038 3.400
H28 1.024 -1.448 2.612
H29 0.304 2.032 1.345
H30 2.808 2.527 -0.431
H31 1.864 3.802 0.498

C=C(/C=C\c1ccc(OC)cc1)CF

Relaxed:
atom x y z
C1 3.560 2.519 -0.413
C2 2.568 1.640 -0.210
C3 2.893 0.294 0.265
C4 2.093 -0.763 0.486
C5 0.642 -0.879 0.214
C6 -0.278 -0.933 1.256
C7 -1.645 -1.060 1.016
C8 -2.105 -1.156 -0.295
O9 -3.411 -1.289 -0.643
C10 -4.357 -1.299 0.408
C11 -1.193 -1.125 -1.351
C12 0.160 -0.992 -1.095
C13 1.138 2.047 -0.419
F14 1.050 3.408 -0.666
H15 3.361 3.527 -0.739
H16 4.587 2.228 -0.242
H17 3.945 0.159 0.494
H18 2.564 -1.648 0.902
H19 0.072 -0.859 2.277
H20 -2.328 -1.087 1.851
H21 -5.328 -1.401 -0.065
H22 -4.190 -2.140 1.084
H23 -4.326 -0.366 0.974
H24 -1.568 -1.212 -2.360
H25 0.861 -0.976 -1.920
H26 0.538 1.830 0.464
H27 0.693 1.534 -1.270

14.6 kcal/mol higher:
atom x y z
C1 3.560 2.519 -0.413
C2 2.568 1.640 -0.210
C3 3.019 0.277 0.292
C4 2.093 -0.763 0.486
C5 0.642 -0.879 0.214
C6 -0.278 -0.933 1.256
C7 -1.645 -1.060 1.016
C8 -2.105 -1.156 -0.295
O9 -3.411 -1.289 -0.643
C10 -4.357 -1.299 0.408
C11 -1.193 -1.125 -1.351
C12 0.160 -0.992 -1.095
C13 1.138 2.047 -0.419
F14 1.050 3.408 -0.666
H15 3.361 3.527 -0.739
H16 4.587 2.228 -0.242
H17 3.945 0.159 0.494
H18 2.564 -1.648 0.902
H19 0.072 -0.859 2.277
H20 -2.328 -1.087 1.851
H21 -5.328 -1.401 -0.065
H22 -4.190 -2.140 1.084
H23 -4.326 -0.366 0.974
H24 -1.568 -1.212 -2.360
H25 0.861 -0.976 -1.920
H26 0.538 1.830 0.464
H27 0.693 1.534 -1.270